Isomers of C10H18N2O3, computed (gas phase, 298.15 K, ±1 kJ/mol)

isomer: enthalpy above the lowest of these (kJ/mol)
- O=C(OC1CCC1)[C@H]1CCCN[C@H]1NO: 14
- O=C(OC1CCC1)[C@H]1CCCN[C@@H]1NO: 0